A distorted molecule, calculated positions (Å) and forces (eV/Å, ±0.009). Atoms in the order of the SMILES, hydrogens last

O=C[C@@H](Cl)/C=C/CC(=O)O

Energy above the relaxed shape: 0.256 eV

atom x y z Fx Fy Fz
O1 -1.353 1.915 -2.304 -0.067 0.063 -0.044
C2 -0.701 2.639 -1.600 0.139 -0.379 -0.384
C3 -0.127 2.201 -0.265 1.051 -1.709 -1.821
Cl4 -0.658 3.338 0.823 -1.291 2.687 2.656
C5 -0.538 0.835 0.142 0.178 -0.436 -0.173
C6 0.342 -0.084 0.532 -0.072 0.013 -0.040
C7 -0.042 -1.468 0.938 -0.036 0.009 0.062
C8 0.813 -2.516 0.274 0.012 -0.005 -0.008
O9 1.838 -2.314 -0.318 0.010 -0.002 -0.002
O10 0.296 -3.748 0.446 -0.024 -0.006 0.011
H11 -0.487 3.685 -1.875 -0.020 0.025 0.043
H12 0.958 2.302 -0.289 0.102 -0.278 -0.271
H13 -1.596 0.614 0.091 -0.016 0.020 0.002
H14 1.400 0.151 0.557 0.001 -0.001 -0.018
H15 0.086 -1.606 2.016 0.007 -0.015 -0.009
H16 -1.089 -1.676 0.723 0.014 0.004 0.001
H17 0.903 -4.363 0.016 0.014 0.006 -0.005